## Conformers (calculated, gas phase, atoms numbered as in the SMILES, hydrogens last, ±0.004 eV)

### CO[C@H]1CC[C@H]([N+](=O)[O-])C1=O

| conformer | shape | energy above the lowest (eV) |
| --- | --- | --- |
| 1 | C1-O2-C3-C4 173°; C5-C6-N7-O8 137° | 0.000 |
| 2 | C1-O2-C3-C4 74°; C5-C6-N7-O8 -54° | 0.097 |
| 3 | C1-O2-C3-C4 -64°; C5-C6-N7-O8 -52° | 0.118 |
| 4 | C1-O2-C3-C4 -61°; C5-C6-N7-O8 -85° | 0.178 |

### O=C(Cc1ccco1)[C@H](O)c1ccc(F)cc1

| conformer | shape | energy above the lowest (eV) |
| --- | --- | --- |
| 1 | O1-C2-C3-C4 -138°; C2-C3-C4-C5 -122°; O1-C2-C9-O10 3°; C2-C9-O10-H24 1°; C2-C9-C11-C12 -113°; hydrogen bond O10-H···O1 1.97 Å | 0.000 |
| 2 | O1-C2-C3-C4 -108°; C2-C3-C4-C5 94°; O1-C2-C9-O10 5°; C2-C9-O10-H24 0°; C2-C9-C11-C12 81°; hydrogen bond O10-H···O1 1.97 Å | 0.014 |
| 3 | O1-C2-C3-C4 -109°; C2-C3-C4-C5 84°; O1-C2-C9-O10 6°; C2-C9-O10-H24 -1°; C2-C9-C11-C12 81°; hydrogen bond O10-H···O1 1.97 Å | 0.015 |
| 4 | O1-C2-C3-C4 85°; C2-C3-C4-C5 -60°; O1-C2-C9-O10 -4°; C2-C9-O10-H24 7°; C2-C9-C11-C12 -109°; hydrogen bond O10-H···O1 1.99 Å | 0.024 |
| 5 | O1-C2-C3-C4 96°; C2-C3-C4-C5 125°; O1-C2-C9-O10 -5°; C2-C9-O10-H24 8°; C2-C9-C11-C12 -109°; hydrogen bond O10-H···O1 1.98 Å | 0.028 |

### CC#CC[C@H](F)C#N

| conformer | shape | energy above the lowest (eV) |
| --- | --- | --- |
| 1 | C3-C4-C5-F6 -176° | 0.000 |
| 2 | C3-C4-C5-F6 -65° | 0.024 |

### CSCN(C)C=O

| conformer | shape | energy above the lowest (eV) |
| --- | --- | --- |
| 1 | C1-S2-C3-N4 -68°; S2-C3-N4-C5 -70°; C3-N4-C6-O7 1° | 0.000 |
| 2 | C1-S2-C3-N4 -93°; S2-C3-N4-C5 65°; C3-N4-C6-O7 173° | 0.117 |
| 3 | C1-S2-C3-N4 -96°; S2-C3-N4-C5 63°; C3-N4-C6-O7 -4° | 0.120 |
| 4 | C1-S2-C3-N4 171°; S2-C3-N4-C5 -73°; C3-N4-C6-O7 -177° | 0.137 |
| 5 | C1-S2-C3-N4 58°; S2-C3-N4-C5 -109°; C3-N4-C6-O7 179° | 0.154 |